Calculated reaction enthalpies from bond strengths (gas phase, 298.15 K, bond dissociation enthalpies in kcal/mol, from a machine-learned potential, ±0.6 kcal/mol):

CC(=O)OC1CCC(CC#N)C1 + hydrogen peroxide, OO → CC(=O)OC1CCC(O)C1 + N#CCO
Broken: C-C in CC(=O)OC1CCC(CC#N)C1 80.9, O-O in hydrogen peroxide, OO 50.1
Formed: C-O in CC(=O)OC1CCC(O)C1 93.3, C-O in N#CCO 83.3
ΔH = 131.0 - 176.6 = -45.6 kcal/mol

CC(=O)Nc1ccc2ccc(C#N)cc2n1 + hydrogen bromide, Br → CC(=O)Nc1ccc2ccc(Br)cc2n1 + hydrogen cyanide, C#N
Broken: C-C in CC(=O)Nc1ccc2ccc(C#N)cc2n1 133.3, Br-H in hydrogen bromide, Br 87.2
Formed: C-Br in CC(=O)Nc1ccc2ccc(Br)cc2n1 82.0, C-H in hydrogen cyanide, C#N 126.3
ΔH = 220.5 - 208.3 = 12.2 kcal/mol

N#CN1CCOC(C=O)C1 + ammonia, N → N#CN + O=CC1CNCCO1
Broken: C-N in N#CN1CCOC(C=O)C1 108.9, N-H in ammonia, N 107.2
Formed: C-N in N#CN 116.9, N-H in O=CC1CNCCO1 95.4
ΔH = 216.1 - 212.3 = 3.8 kcal/mol

O=C(O)CCCO + ammonia, N → NCCCC(=O)O + water, O
Broken: C-O in O=C(O)CCCO 95.4, N-H in ammonia, N 107.2
Formed: C-N in NCCCC(=O)O 86.4, O-H in water, O 118.6
ΔH = 202.6 - 205.0 = -2.4 kcal/mol

COCNC(=O)NCCN + chloromethane, CCl → ethylamine, CCN + COCNC(=O)NCCl
Broken: C-C in COCNC(=O)NCCN 77.9, C-Cl in chloromethane, CCl 83.6
Formed: C-C in ethylamine, CCN 82.5, C-Cl in COCNC(=O)NCCl 79.0
ΔH = 161.5 - 161.5 = 0.0 kcal/mol

CCc1ccc2c(-c3ccccc3)c[nH]c2c1 + hydrogen chloride, Cl → Clc1ccc2c(-c3ccccc3)c[nH]c2c1 + ethane, CC
Broken: C-C in CCc1ccc2c(-c3ccccc3)c[nH]c2c1 102.3, Cl-H in hydrogen chloride, Cl 103.0
Formed: C-Cl in Clc1ccc2c(-c3ccccc3)c[nH]c2c1 97.3, C-H in ethane, CC 101.0
ΔH = 205.3 - 198.3 = 7.0 kcal/mol